## Conformers, calculated (gas phase, atoms numbered as in the SMILES, hydrogens last, ±0.1 kcal/mol)

### O=Cc1ccc(CO)s1

conformer: shape, energy above the lowest (kcal/mol)
1: O1-C2-C3-C4 180°; C5-C6-C7-O8 71°; C6-C7-O8-H15 56°, 0.00
2: O1-C2-C3-C4 180°; C5-C6-C7-O8 0°; C6-C7-O8-H15 -179°, 0.58
3: O1-C2-C3-C4 0°; C5-C6-C7-O8 -119°; C6-C7-O8-H15 55°, 0.59
4: O1-C2-C3-C4 -1°; C5-C6-C7-O8 63°; C6-C7-O8-H15 56°, 1.23
5: O1-C2-C3-C4 1°; C5-C6-C7-O8 0°; C6-C7-O8-H15 180°, 2.04

15
O=Cc1ccc(CO)s1 conformer 1, 0.00 kcal/mol
O 2.0947 -1.4771 -2.8167
C 1.8884 -0.3625 -2.3880
C 1.0700 -0.0691 -1.2182
C 0.8066 1.1734 -0.6885
C -0.0182 1.1102 0.4555
C -0.3675 -0.1784 0.7788
C -1.2742 -0.6284 1.8838
O -2.6365 -0.3243 1.6276
S 0.3084 -1.3128 -0.3157
H 2.3207 0.5283 -2.8747
H 1.1998 2.0849 -1.1144
H -0.3537 1.9673 1.0193
H -1.1384 -1.6972 2.0665
H -1.0244 -0.0981 2.8000
H -2.8756 -0.7162 0.7846

15
O=Cc1ccc(CO)s1 conformer 2, 0.58 kcal/mol
O 2.4066 1.9119 2.4545
C 1.4723 1.1478 2.5716
C 0.7370 0.5715 1.4560
C -0.3241 -0.2965 1.5229
C -0.8097 -0.6650 0.2450
C -0.1049 -0.0670 -0.7655
C -0.3294 -0.2198 -2.2365
O -1.4191 -1.1042 -2.4173
S 1.1496 0.9441 -0.1727
H 1.1118 0.8325 3.5658
H -0.7315 -0.6504 2.4588
H -1.6331 -1.3351 0.0601
H -0.5408 0.7582 -2.6783
H 0.5767 -0.6127 -2.7065
H -1.5612 -1.2152 -3.3581

15
O=Cc1ccc(CO)s1 conformer 3, 0.59 kcal/mol
O -3.3915 -1.8481 -0.7944
C -2.2026 -1.8702 -1.0255
C -1.2459 -0.9553 -0.3999
C -1.5156 0.0407 0.5063
C -0.3505 0.7389 0.8937
C 0.7870 0.2665 0.2838
C 2.1853 0.7713 0.4524
O 2.7488 1.2542 -0.7556
S 0.4317 -1.0339 -0.7738
H -1.7754 -2.5993 -1.7346
H -2.5154 0.2439 0.8573
H -0.3357 1.5588 1.5967
H 2.8475 -0.0270 0.7813
H 2.1776 1.5423 1.2273
H 2.1547 1.9172 -1.1149

15
O=Cc1ccc(CO)s1 conformer 4, 1.23 kcal/mol
O -0.8018 -3.5825 1.4672
C -0.7530 -2.4109 1.7710
C -0.3161 -1.3602 0.8522
C 0.1094 -1.5060 -0.4485
C 0.4767 -0.2790 -1.0369
C 0.3303 0.7891 -0.1820
C 0.5904 2.2372 -0.4691
O -0.2556 2.7536 -1.4829
S -0.2641 0.2856 1.3408
H -1.0420 -2.0738 2.7811
H 0.1513 -2.4699 -0.9316
H 0.8324 -0.1677 -2.0499
H 1.6033 2.3609 -0.8467
H 0.5045 2.8190 0.4522
H -1.1658 2.6046 -1.2169

### O=Cc1cccs1

1: O1-C2-C3-C4 -180°, 0.00
2: O1-C2-C3-C4 -1°, 1.10

11
O=Cc1cccs1 conformer 1, 0.00 kcal/mol
O -2.2530 -1.1532 1.7415
C -1.2423 -0.4867 1.6880
C -0.4869 -0.2328 0.4675
C 0.6657 0.5083 0.3546
C 1.1447 0.5629 -0.9750
C 0.3411 -0.1388 -1.8351
S -0.9876 -0.8643 -1.0478
H -0.8195 -0.0132 2.5903
H 1.1379 0.9893 1.1983
H 2.0323 1.0906 -1.2850
H 0.4675 -0.2622 -2.8975

11
O=Cc1cccs1 conformer 2, 1.10 kcal/mol
O 1.1651 2.3597 1.2999
C 0.4002 1.4528 1.5438
C 0.0533 0.4102 0.5778
C 0.4998 0.2819 -0.7161
C -0.0435 -0.8497 -1.3629
C -0.8905 -1.5590 -0.5489
S -1.0292 -0.8578 0.9962
H -0.0830 1.3682 2.5320
H 1.1887 0.9844 -1.1578
H 0.1741 -1.1331 -2.3805
H -1.4350 -2.4576 -0.7834

### O=[N+]([O-])c1ccc(-c2ccc(C3CC3)s2)cc1

1: O1-N2-C4-C5 -180°; C6-C7-C8-C9 -22°; C10-C11-C12-C13 -154°, 0.00
2: O1-N2-C4-C5 179°; C6-C7-C8-C9 -155°; C10-C11-C12-C13 34°, 0.19
3: O1-N2-C4-C5 0°; C6-C7-C8-C9 22°; C10-C11-C12-C13 -27°, 0.40
4: O1-N2-C4-C5 1°; C6-C7-C8-C9 -155°; C10-C11-C12-C13 71°, 0.60

### O=[N+]([O-])c1ccc(Cc2ccccc2)s1

1: O1-N2-C4-C5 0°; C6-C7-C8-C9 -1°; C7-C8-C9-C10 -87°, 0.00
2: O1-N2-C4-C5 1°; C6-C7-C8-C9 137°; C7-C8-C9-C10 -78°, 0.17
3: O1-N2-C4-C5 0°; C6-C7-C8-C9 -74°; C7-C8-C9-C10 -79°, 0.75